Conformers (calculated, gas phase, atoms numbered as in the SMILES, hydrogens last, machine-learned potential, ±0.004 eV):

CC(=O)NCC(=O)n1nncc1C(=O)O[C@H]1CC[C@H](Br)OC1:

conformer	shape	relative energy (eV)
1	C1-C2-N4-C5 -177°; C2-N4-C5-C6 166°; N4-C5-C6-O7 2°; C5-C6-N8-N9 -25°; C11-C12-C13-O14 -42°; O15 on C16 axial; Br20 on C19 axial	0.000
2	C1-C2-N4-C5 175°; C2-N4-C5-C6 -81°; N4-C5-C6-O7 140°; C5-C6-N8-N9 -28°; C11-C12-C13-O14 136°; O15 on C16 axial; Br20 on C19 axial	0.026
3	C1-C2-N4-C5 173°; C2-N4-C5-C6 -72°; N4-C5-C6-O7 142°; C5-C6-N8-N9 -29°; C11-C12-C13-O14 140°; O15 on C16 axial; Br20 on C19 axial	0.027
4	C1-C2-N4-C5 170°; C2-N4-C5-C6 -81°; N4-C5-C6-O7 -3°; C5-C6-N8-N9 -17°; C11-C12-C13-O14 -61°	0.160
5	C1-C2-N4-C5 180°; C2-N4-C5-C6 -173°; N4-C5-C6-O7 -1°; C5-C6-N8-N9 -27°; C11-C12-C13-O14 137°	0.183

CC(=O)NCC(C)(C)[C@]12OC[C@H]1C[C@](O)(Cl)[C@@H](NN)N2[C@H](C)N:

conformer	shape	relative energy (eV)
1	C1-C2-N4-C5 177°; C2-N4-C5-C6 -108°; N4-C5-C6-C7 168°; C5-C6-C9-O10 40°; C13-C14-O15-H41 105°; hydrogen bond N4-H···O10 2.15 Å; hydrogen bond O15-H···N23 1.69 Å	0.000
2	C1-C2-N4-C5 -179°; C2-N4-C5-C6 -99°; N4-C5-C6-C7 51°; C5-C6-C9-O10 39°; C13-C14-O15-H41 106°; hydrogen bond O15-H···N23 1.69 Å	0.072
3	C1-C2-N4-C5 -15°; C2-N4-C5-C6 178°; N4-C5-C6-C7 -51°; C5-C6-C9-O10 170°; C13-C14-O15-H41 107°; hydrogen bond N4-H···N20 2.23 Å; hydrogen bond O15-H···N23 1.68 Å; hydrogen bond N19-H···O3 2.18 Å; hydrogen bond N23-H···O10 2.29 Å	0.106
4	C1-C2-N4-C5 -24°; C2-N4-C5-C6 -136°; N4-C5-C6-C7 -75°; C5-C6-C9-O10 -76°; C13-C14-O15-H41 156°; hydrogen bond N4-H···O10 2.01 Å; hydrogen bond N18-H···O10 2.12 Å; hydrogen bond N19-H···O3 2.11 Å	0.164
5	C1-C2-N4-C5 -177°; C2-N4-C5-C6 -106°; N4-C5-C6-C7 61°; C5-C6-C9-O10 -77°; C13-C14-O15-H41 98°; hydrogen bond O15-H···N23 1.68 Å; hydrogen bond N23-H···O10 2.26 Å	0.316

CC(=O)NCC(C)(C)[C@]12OC[C@H]1C[C@](O)(Cl)[C@@H](NN)N2[C@@H](C)N:

conformer	shape	relative energy (eV)
1	C1-C2-N4-C5 -9°; C2-N4-C5-C6 161°; N4-C5-C6-C7 64°; C5-C6-C9-O10 -178°; C13-C14-O15-H41 122°; hydrogen bond O15-H···N23 1.72 Å	0.000
2	C1-C2-N4-C5 180°; C2-N4-C5-C6 -101°; N4-C5-C6-C7 -67°; C5-C6-C9-O10 173°; C13-C14-O15-H41 133°; hydrogen bond O15-H···N23 1.81 Å	0.051
3	C1-C2-N4-C5 -180°; C2-N4-C5-C6 -132°; N4-C5-C6-C7 -42°; C5-C6-C9-O10 174°; C13-C14-O15-H41 133°; hydrogen bond O15-H···N23 1.76 Å	0.109
4	C1-C2-N4-C5 -11°; C2-N4-C5-C6 -180°; N4-C5-C6-C7 -59°; C5-C6-C9-O10 -70°; C13-C14-O15-H41 134°; hydrogen bond N4-H···O10 2.12 Å; hydrogen bond O15-H···N23 1.82 Å	0.132
5	C1-C2-N4-C5 174°; C2-N4-C5-C6 -126°; N4-C5-C6-C7 48°; C5-C6-C9-O10 52°; C13-C14-O15-H41 74°; hydrogen bond N4-H···O10 2.13 Å; hydrogen bond O15-H···N23 1.94 Å	0.153

CC(=O)NCC(C)(C)[C@]12OC[C@H]1C[C@@](O)(Cl)[C@H](NN)N2[C@H](C)N:

conformer	shape	relative energy (eV)
1	C1-C2-N4-C5 -177°; C2-N4-C5-C6 -102°; N4-C5-C6-C7 64°; C5-C6-C9-O10 178°; C13-C14-O15-H41 -177°; hydrogen bond N4-H···O15 2.06 Å	0.000
2	C1-C2-N4-C5 -177°; C2-N4-C5-C6 -101°; N4-C5-C6-C7 166°; C5-C6-C9-O10 174°; C13-C14-O15-H41 -159°; hydrogen bond N4-H···O15 2.01 Å	0.030
3	C1-C2-N4-C5 -175°; C2-N4-C5-C6 -102°; N4-C5-C6-C7 52°; C5-C6-C9-O10 174°; C13-C14-O15-H41 -158°; hydrogen bond N4-H···O15 2.02 Å	0.056
4	C1-C2-N4-C5 -179°; C2-N4-C5-C6 95°; N4-C5-C6-C7 -26°; C5-C6-C9-O10 -70°; C13-C14-O15-H41 -145°; hydrogen bond N18-H···O3 2.30 Å	0.074
5	C1-C2-N4-C5 180°; C2-N4-C5-C6 -98°; N4-C5-C6-C7 47°; C5-C6-C9-O10 37°; C13-C14-O15-H41 -138°	0.202